Computed positions (Å) and forces (eV/Å, ±0.009), a distorted molecule. Atoms in the order of the SMILES, hydrogens last

O=C1N[C@H](c2ccc(Cl)cc2)[C@@H]1Cl

Energy above the relaxed shape: 3.570 eV

{"atoms": ["O", "C", "N", "C", "C", "C", "C", "C", "Cl", "C", "C", "C", "Cl", "H", "H", "H", "H", "H", "H", "H"],
 "positions": [[-3.429, 1.964, -1.042], [-2.396, 1.297, -1.155], [-2.262, -0.022, -0.779], [-0.816, 0.021, -1.177], [0.166, -0.447, -0.072], [1.341, -0.796, -0.55], [2.364, -1.245, 0.532], [1.956, -0.908, 1.813], [3.227, -1.08, 2.997], [0.797, -0.409, 2.127], [-0.114, -0.083, 1.267], [-1.036, 1.311, -1.621], [-0.077, 2.669, -0.818], [-2.846, -0.865, -0.466], [-0.636, -0.69, -2.092], [1.661, -1.158, -1.515], [3.154, -1.621, 0.236], [0.763, -0.179, 3.279], [-1.035, 0.251, 1.49], [-0.929, 1.538, -2.687]],
 "forces": [[2.564, -0.275, -0.784], [-6.601, -0.162, 1.931], [0.66, -1.941, 0.403], [0.415, -8.267, 0.501], [-3.518, 3.625, -1.77], [5.699, -4.03, 3.288], [-10.722, 5.554, 0.111], [6.379, -2.717, -2.439], [-0.215, -0.151, 0.493], [-0.91, 1.964, 7.827], [-0.035, -1.463, -4.12], [2.347, 7.352, -2.08], [-0.349, -0.72, -0.341], [0.944, 2.227, -0.721], [-0.17, 1.119, 1.553], [-0.673, 0.603, -0.478], [7.644, -3.45, -2.208], [-0.633, -0.29, -2.307], [-2.828, 1.321, 0.846], [0.006, -0.299, 0.295]]}

Bond to hydrogen, length, relaxed length, force on H away from its neighbour:
N3–H14 1.072 1.008 -2.476
C4–H15 1.173 1.091 -1.916
C6–H16 1.079 1.082 0.026
C7–H17 0.924 1.080 8.650
C10–H18 1.175 1.080 -2.300
C11–H19 1.005 1.081 3.219
C12–H20 1.095 1.084 -0.349